Enthalpies of homolysis, computed (gas phase, 298.15 K, ±0.5 kcal/mol)

**NC(=O)c1ncccn1**

bond	radicals formed	enthalpy of homolysis (kcal/mol)
C-C	N[C]=O + [c]1ncccn1	96.1
C-N	amino radical, [NH2] + O=[C]c1ncccn1	102.0
C-H	NC(=O)c1n[c]ccn1 + hydrogen atom, [H]	106.7
C-H	NC(=O)c1nc[c]cn1 + hydrogen atom, [H]	114.8
N-H	[NH]C(=O)c1ncccn1 + hydrogen atom, [H]	115.6

**O=C(O)CC1CCC(=O)N1**

bond	radicals formed	enthalpy of homolysis (kcal/mol)
C-C	[CH2]C(=O)O + O=C1CC[CH]N1	81.7
C-H	O=C(O)C[C]1CCC(=O)N1 + hydrogen atom, [H]	92.4
C-C	O=[C]O + [CH2]C1CCC(=O)N1	94.2
C-H	O=C(O)CC1C[CH]C(=O)N1 + hydrogen atom, [H]	95.5
C-H	O=C(O)[CH]C1CCC(=O)N1 + hydrogen atom, [H]	97.0
C-H	O=C(O)CC1[CH]CC(=O)N1 + hydrogen atom, [H]	98.4
N-H	O=C(O)CC1CCC(=O)[N]1 + hydrogen atom, [H]	109.3
C-O	O=[C]CC1CCC(=O)N1 + hydroxyl radical, [OH]	110.5
O-H	[O]C(=O)CC1CCC(=O)N1 + hydrogen atom, [H]	111.3

**O=[N+]([O-])C1CCN(C2CC2)CC1**

bond	radicals formed	enthalpy of homolysis (kcal/mol)
C-N	O=[N+][O-] + [CH]1CCN(C2CC2)CC1	62.9
C-H	O=[N+]([O-])C1C[CH]N(C2CC2)CC1 + hydrogen atom, [H]	92.5
C-N	O=[N+]([O-])C1CC[N]CC1 + [CH]1CC1	93.1
C-H	O=[N+]([O-])[C]1CCN(C2CC2)CC1 + hydrogen atom, [H]	94.0
C-H	O=[N+]([O-])C1CCN([C]2CC2)CC1 + hydrogen atom, [H]	100.0
C-H	O=[N+]([O-])C1[CH]CN(C2CC2)CC1 + hydrogen atom, [H]	100.8
C-H	O=[N+]([O-])C1CCN(C2[CH]C2)CC1 + hydrogen atom, [H]	109.6

**NCN1CC(C=O)CC1=O**

bond	radicals formed	enthalpy of homolysis (kcal/mol)
C-C	NCN1C[CH]CC1=O + formyl radical, [CH]=O	80.9
C-N	amino radical, [NH2] + [CH2]N1CC(C=O)CC1=O	81.6
C-H	NCN1C[C](C=O)CC1=O + hydrogen atom, [H]	87.8
C-H	NCN1CC([C]=O)CC1=O + hydrogen atom, [H]	90.3
C-N	[CH2]N + O=CC1C[N]C(=O)C1	91.3
C-H	NCN1[CH]C(C=O)CC1=O + hydrogen atom, [H]	92.1
C-H	N[CH]N1CC(C=O)CC1=O + hydrogen atom, [H]	93.4
C-H	NCN1CC(C=O)[CH]C1=O + hydrogen atom, [H]	95.8
N-H	[NH]CN1CC(C=O)CC1=O + hydrogen atom, [H]	101.1

**CC(C)(C)CC=N**

bond	radicals formed	enthalpy of homolysis (kcal/mol)
C-C	tert-butyl radical, C[C](C)C + [CH2]C=N	75.9
C-C	methyl radical, [CH3] + C[C](C)CC=N	86.6
C-C	[CH2]C(C)(C)C + [CH]=N	89.0
N-H	CC(C)(C)CC=[N] + hydrogen atom, [H]	89.1
C-H	CC(C)(C)[CH]C=N + hydrogen atom, [H]	89.4
C-H	CC(C)(C)C[C]=N + hydrogen atom, [H]	94.8
C-H	[CH2]C(C)(C)CC=N + hydrogen atom, [H]	101.8

**C#Cc1ccc2cc(F)oc2c1**

bond	radicals formed	enthalpy of homolysis (kcal/mol)
C-H	C#Cc1c[c]c2cc(F)oc2c1 + hydrogen atom, [H]	113.9
C-H	C#Cc1[c]cc2cc(F)oc2c1 + hydrogen atom, [H]	114.5
C-H	C#Cc1[c]c2oc(F)cc2cc1 + hydrogen atom, [H]	116.6
C-H	C#Cc1ccc2[c]c(F)oc2c1 + hydrogen atom, [H]	122.2
C-H	[C]#Cc1ccc2cc(F)oc2c1 + hydrogen atom, [H]	129.5
C-F	C#Cc1ccc2c[c]oc2c1 + fluorine atom, [F]	131.4
C-C	[C]#C + Fc1cc2cc[c]cc2o1	140.1